Computed torsional profiles (isolated molecules, the rest relaxed at each angle, atoms numbered as in the SMILES, hydrogens last, ±0.1 kcal/mol)

CC(C)[C@@H](C)C=O

C1-C2-C4-C5 angle (degrees): torsional energy (kcal/mol)
0: 4.0
15: 3.2
30: 2.0
45: 1.4
60: 1.2
75: 1.5
90: 2.6
105: 3.9
120: 4.1
135: 2.8
150: 1.4
165: 0.9
180: 1.1
195: 2.1
210: 4.2
225: 6.4
240: 6.9
255: 5.0
270: 2.4
285: 0.6
300: 0.0
315: 0.3
330: 1.7
345: 3.4

O=[N+]([O-])c1ccc(C2C=CCC=C2)cc1

O1-N2-C4-C5 angle (degrees): torsional energy (kcal/mol)
0: 0.0
15: 0.2
30: 0.9
45: 2.2
60: 3.7
75: 5.1
90: 5.6
105: 5.1
120: 3.7
135: 2.2
150: 0.9
165: 0.2
180: 0.0
195: 0.2
210: 0.9
225: 2.2
240: 3.7
255: 5.1
270: 5.6
285: 5.1
300: 3.7
315: 2.2
330: 0.9
345: 0.2

c1coc(-c2cc[nH]n2)c1

O3-C4-C5-C6 angle (degrees): torsional energy (kcal/mol)
0: 0.0
15: 0.2
30: 0.8
45: 1.7
60: 2.8
75: 3.8
90: 4.3
105: 4.0
120: 3.4
135: 2.6
150: 2.0
165: 1.6
180: 1.5
195: 1.6
210: 2.0
225: 2.6
240: 3.4
255: 4.0
270: 4.3
285: 3.8
300: 2.8
315: 1.7
330: 0.8
345: 0.2

C=C/C=C/C(C)(C)C

C1-C2-C3-C4 angle (degrees): torsional energy (kcal/mol)
0: 3.6
15: 3.4
30: 3.0
45: 3.2
60: 3.9
75: 5.1
90: 6.1
105: 6.4
120: 5.3
135: 3.5
150: 1.6
165: 0.4
180: 0.0
195: 0.4
210: 1.6
225: 3.5
240: 5.3
255: 6.4
270: 6.1
285: 5.1
300: 3.9
315: 3.2
330: 3.0
345: 3.4

FC(F)CS

F1-C2-C4-S5 angle (degrees): torsional energy (kcal/mol)
0: 5.5
15: 4.9
30: 3.2
45: 1.2
60: 0.0
75: 0.0
90: 1.1
105: 2.6
120: 3.6
135: 3.4
150: 2.5
165: 1.5
180: 1.3
195: 1.5
210: 2.5
225: 3.4
240: 3.6
255: 2.6
270: 1.1
285: 0.0
300: 0.0
315: 1.2
330: 3.2
345: 4.9